Calculated reaction enthalpies from bond strengths (isolated molecules, 298.15 K, bond dissociation enthalpies in kJ/mol, ±2 kJ/mol)

CC(=O)OC(=O)CC=O + hydrogen chloride, Cl → O=CCl + acetic anhydride, CC(=O)OC(C)=O; broken C-C in CC(=O)OC(=O)CC=O 325.3, Cl-H in hydrogen chloride, Cl 431.1; formed C-Cl in O=CCl 347.1, C-H in acetic anhydride, CC(=O)OC(C)=O 408.7; ΔH 756.4 - 755.8 = 0.6 kJ/mol

acetic anhydride, CC(=O)OC(C)=O + hydrogen sulfide, S → CC(=O)OS + acetaldehyde, CC=O; broken O-C in acetic anhydride, CC(=O)OC(C)=O 373.0, S-H in hydrogen sulfide, S 380.5; formed O-S in CC(=O)OS 255.4, C-H in acetaldehyde, CC=O 372.9; ΔH 753.5 - 628.3 = 125.2 kJ/mol

CC(=O)OCC(=O)CF + water, O → methanol, CO + O=COCC(=O)CF; broken C-C in CC(=O)OCC(=O)CF 403.7, O-H in water, O 496.4; formed C-O in methanol, CO 384.1, C-H in O=COCC(=O)CF 421.0; ΔH 900.1 - 805.1 = 95.0 kJ/mol

CC(=O)[Si](C)(C)C + hydrogen, [H][H] → C[Si](C)(C)C=O + methane, C; broken C-C in CC(=O)[Si](C)(C)C 312.3, H-H in hydrogen, [H][H] 435.4; formed C-H in C[Si](C)(C)C=O 328.1, C-H in methane, C 438.0; ΔH 747.7 - 766.1 = -18.4 kJ/mol